Enthalpies of isomers (computed, isolated molecules, 298.15 K)

C10H12F3NO2 (±1.1 kJ/mol):

| isomer | enthalpy above the lowest of these (kJ/mol) |
| --- | --- |
| C#CN1C[C@@H](O)C[C@@](C(C)=O)(C(F)(F)F)C1 | 0.0 |
| C#CN1C[C@@H](O)C[C@](C(C)=O)(C(F)(F)F)C1 | 7.0 |

C13H15FO (±3 kJ/mol):

| isomer | enthalpy above the lowest of these (kJ/mol) |
| --- | --- |
| O=C1CC[C@@H](Cc2ccccc2)C[C@@H]1F | 0.0 |
| CO[C@@H]1C=CCC[C@H]1c1ccc(F)cc1 | 100.6 |
| O[C@@H](/C=C/C1CCC1)c1ccc(F)cc1 | 158.0 |
| COC/C=C(\c1ccc(F)cc1)C1CC1 | 207.7 |

C8H8O (±1.7 kJ/mol):

| isomer | enthalpy above the lowest of these (kJ/mol) |
| --- | --- |
| C=Cc1ccccc1O | 0.0 |
| C=C[C@@H]1C=CC=CC1=O | 91.7 |
| C1=C[C@@H](c2ccco2)C1 | 165.3 |
| C#C/C(=C\C=C)C(C)=O | 201.2 |
| CC#CC1C=COC=C1 | 230.8 |
| C#CC/C=C/C=C/C=O | 233.6 |
| C#CC/C(C=O)=C\C=C | 235.3 |
| C#CCC1C=COC=C1 | 235.4 |
| CC1=C[C@@H]1c1ccco1 | 246.3 |
| C#CCC=C=CC(C)=O | 276.1 |
| C#CCC1=C[C@@H]1C(C)=O | 353.2 |
| C#C/C=C/OCCC#C | 375.7 |

C14H21F3O4S (±1.3 kJ/mol):

| isomer | enthalpy above the lowest of these (kJ/mol) |
| --- | --- |
| O[C@@H]1CCO[C@@H]2[C@@H](C[C@H]3CCCS3)[C@H](OC(F)(F)F)CO[C@H]21 | 0.0 |
| O[C@@H]1CCO[C@@H]2[C@@H](C[C@@H]3CCCS3)[C@H](OC(F)(F)F)CO[C@H]21 | 0.1 |
| O[C@@H]1CCO[C@H]2[C@@H](C[C@H]3CCCS3)[C@@H](OC(F)(F)F)CO[C@@H]21 | 9.9 |
| O[C@@H]1CCO[C@@H]2[C@H](C[C@H]3CCCS3)[C@H](OC(F)(F)F)CO[C@H]21 | 30.5 |

C11H11ClN4O2S2 (±1.3 kJ/mol):

| isomer | enthalpy above the lowest of these (kJ/mol) |
| --- | --- |
| C[C@@H](c1ccc(Cl)c(/C=C\c2nnsn2)c1)S(N)(=O)=O | 0.0 |
| C[C@@H](c1ccc(Cl)c(/C=C/c2nnsn2)c1)S(N)(=O)=O | 0.7 |

C6H9ClO (±0.8 kJ/mol):

| isomer | enthalpy above the lowest of these (kJ/mol) |
| --- | --- |
| CC(=O)C/C=C/CCl | 0.0 |
| CC(=O)C/C=C\CCl | 5.5 |

C9H13OPS (±0.9 kJ/mol):

| isomer | enthalpy above the lowest of these (kJ/mol) |
| --- | --- |
| CP(C)/C=C/[C@@H](O)c1cccs1 | 0.0 |
| CP(C)/C=C\[C@@H](O)c1cccs1 | 1.9 |

C16H37N5O2Si (±1.4 kJ/mol):

| isomer | enthalpy above the lowest of these (kJ/mol) |
| --- | --- |
| CNC[Si@@](C)(CN)[C@@]1(N(C)[C@@H](NN)C(C)(C)C=O)OCCC[C@H]1C | 0.0 |
| CNC[Si@@](C)(CN)[C@@]1(N(C)[C@H](NN)C(C)(C)C=O)OCCC[C@H]1C | 17.3 |
| CNC[Si@@](C)(CN)[C@@]1(N(C)[C@@H](NN)C(C)(C)C=O)OCCC[C@@H]1C | 34.0 |
| CNC[Si@@](C)(CN)[C@@]1(N(C)[C@H](NN)C(C)(C)C=O)OCCC[C@@H]1C | 34.1 |